Computed positions (pm), relaxed molecules. Atoms in the order of the SMILES, hydrogens last

atom x y z
C1 274.0 215.4 -36.2
Si2 139.1 88.0 -52.5
C3 180.5 -59.8 53.3
C4 114.9 40.3 -231.1
C5 -26.1 166.1 9.3
C6 -153.1 90.4 -29.1
C7 -160.4 -45.6 34.7
C8 -161.2 -161.2 -43.2
C9 -163.5 -287.2 15.8
C10 -165.4 -299.3 154.3
C11 -166.4 -184.6 233.0
C12 -164.2 -59.0 173.6
N13 -22.9 304.9 -36.9
O14 -99.6 329.6 -128.1
H15 370.2 171.7 -63.8
H16 281.8 251.5 66.4
H17 255.9 301.7 -100.2
H18 276.2 -101.4 21.1
H19 190.5 -31.0 158.0
H20 105.2 -138.3 46.9
H21 77.3 124.5 -289.5
H22 209.8 9.1 -274.9
H23 44.7 -42.4 -241.6
H24 -13.6 173.3 117.9
H25 -158.8 81.0 -137.5
H26 -239.2 150.9 0.7
H27 -159.9 -152.3 -151.1
H28 -163.7 -375.7 -46.4
H29 -166.8 -396.9 200.3
H30 -169.2 -193.0 340.8
H31 -165.3 29.6 235.8

Bonds of each atom but hydrogen, with their lengths:
C1: Si2 186.3, H15 109.2, H16 109.0, H17 109.0
Si2: C1 186.3, C3 186.4, C4 186.4, C5 192.9
C3: Si2 186.4, H18 109.2, H19 109.0, H20 109.0
C4: Si2 186.4, H21 109.2, H22 109.1, H23 109.0
C5: Si2 192.9, C6 152.8, N13 146.3, H24 109.6
C6: C5 152.8, C7 150.4, H25 109.0, H26 109.4
C7: C6 150.4, C8 139.4, C12 139.6
C8: C7 139.4, C9 139.1, H27 108.3
C9: C8 139.1, C10 139.0, H28 108.2
C10: C9 139.0, C11 139.1, H29 107.9
C11: C10 139.1, C12 139.0, H30 108.2
C12: C7 139.6, C11 139.0, H31 108.3
N13: C5 146.3, O14 121.7
O14: N13 121.7

Double bond: N13=O14
Aromatic bonds: C7:C8, C7:C12, C8:C9, C9:C10, C10:C11, C11:C12

SMILES: C[Si](C)(C)[C@H](Cc1ccccc1)N=O

atom x y z
C1 -436.6 334.8 -3.5
C2 -296.7 283.3 -21.7
C3 -187.2 360.7 16.4
C4 -57.4 313.3 0.2
C5 -34.2 187.4 -54.3
C6 106.8 136.0 -73.7
O7 135.1 111.9 -210.9
C8 129.6 9.4 3.0
C9 166.9 -106.3 -52.3
C10 190.0 -232.5 19.3
C11 184.5 -243.5 158.7
C12 206.7 -364.8 222.0
C13 235.2 -477.4 145.6
Cl14 263.3 -628.9 224.5
C15 241.8 -469.7 7.3
C16 219.2 -347.4 -54.5
C17 -143.2 109.5 -92.7
C18 -272.7 157.3 -76.8
H19 -509.8 263.2 -40.5
H20 -457.9 353.4 101.8
H21 -451.1 428.7 -56.8
H22 -203.4 458.8 59.0
H23 26.5 374.8 30.2
H24 175.6 212.1 -34.7
H25 103.6 187.9 -260.2
H26 112.2 18.0 109.7
H27 182.1 -108.9 -159.4
H28 163.1 -156.6 219.2
H29 202.4 -372.8 329.6
H30 264.3 -558.1 -50.6
H31 224.3 -340.9 -162.4
H32 -126.1 11.3 -134.9
H33 -356.5 95.7 -106.8

Bonds of each atom but hydrogen, with their lengths:
C1: C2 150.2, H19 108.9, H20 109.0, H21 108.9
C2: C1 150.2, C3 139.4, C18 139.6
C3: C2 139.4, C4 139.1, H22 108.2
C4: C3 139.1, C5 139.1, H23 108.3
C5: C4 139.1, C6 151.3, C17 139.4
C6: C5 151.3, O7 142.1, C8 149.8, H24 109.8
O7: C6 142.1, H25 95.9
C8: C6 149.8, C9 133.6, H26 108.5
C9: C8 133.6, C10 146.9, H27 108.2
C10: C9 146.9, C11 139.9, C16 139.6
C11: C10 139.9, C12 138.6, H28 108.0
C12: C11 138.6, C13 139.0, H29 108.0
C13: C12 139.0, Cl14 173.1, C15 138.7
Cl14: C13 173.1
C15: C13 138.7, C16 138.9, H30 108.0
C16: C10 139.6, C15 138.9, H31 108.2
C17: C5 139.4, C18 139.0, H32 108.2
C18: C2 139.6, C17 139.0, H33 108.2

Double bond: C8=C9
Aromatic bonds: C2:C3, C2:C18, C3:C4, C4:C5, C5:C17, C10:C11, C10:C16, C11:C12, C12:C13, C13:C15, C15:C16, C17:C18

SMILES: Cc1ccc([C@H](O)/C=C/c2ccc(Cl)cc2)cc1

atom x y z
Cl1 -341.2 -293.4 202.7
C2 -258.7 -155.2 172.1
C3 -197.9 -53.6 149.6
C4 -122.7 68.5 120.1
C5 -11.0 44.2 21.1
C6 116.0 8.5 65.5
C7 218.5 -15.1 -25.5
C8 194.6 -3.4 -162.0
C9 67.8 31.9 -206.9
C10 -34.4 55.5 -115.7
H11 -81.5 108.2 212.9
H12 -191.1 143.8 80.8
H13 134.9 -0.6 171.7
H14 316.9 -42.3 10.1
H15 274.2 -21.5 -232.8
H16 48.6 41.3 -312.8
H17 -133.0 82.9 -150.9

Bonds of each atom but hydrogen, with their lengths:
Cl1: C2 163.8
C2: Cl1 163.8, C3 120.5
C3: C2 120.5, C4 146.4
C4: C3 146.4, C5 151.2, H11 109.0, H12 109.1
C5: C4 151.2, C6 139.2, C10 139.2
C6: C5 139.2, C7 139.1, H13 108.3
C7: C6 139.1, C8 139.1, H14 108.1
C8: C7 139.1, C9 139.1, H15 108.1
C9: C8 139.1, C10 139.0, H16 108.0
C10: C5 139.2, C9 139.0, H17 108.2

Triple bond: C2#C3
Aromatic bonds: C5:C6, C5:C10, C6:C7, C7:C8, C8:C9, C9:C10

SMILES: ClC#CCc1ccccc1

atom x y z
C1 167.1 -162.2 -67.2
P2 156.8 -1.3 21.1
C3 125.3 107.8 -122.9
C4 -14.9 -20.4 85.4
C5 -91.9 105.2 131.7
C6 -215.0 40.8 65.6
N7 -124.3 -47.1 -12.2
H8 169.6 -243.8 4.9
H9 259.1 -166.2 -125.4
H10 82.1 -175.5 -134.4
H11 111.5 210.7 -89.9
H12 212.6 105.4 -188.0
H13 37.3 75.1 -178.1
H14 -11.5 -94.8 165.9
H15 -59.7 194.9 79.5
H16 -96.1 124.3 238.4
H17 -279.0 104.3 4.6
H18 -276.1 -13.4 138.3
H19 -153.2 -143.8 -17.4

Bonds of each atom but hydrogen, with their lengths:
C1: P2 183.8, H8 108.9, H9 108.9, H10 109.2
P2: C1 183.8, C3 183.4, C4 184.3
C3: P2 183.4, H11 108.9, H12 108.9, H13 108.9
C4: P2 184.3, C5 154.4, N7 149.0, H14 109.7
C5: C4 154.4, C6 153.9, H15 108.7, H16 108.5
C6: C5 153.9, N7 148.3, H17 108.9, H18 109.3
N7: C4 149.0, C6 148.3, H19 101.1

SMILES: CP(C)[C@H]1CCN1